Bond dissociation enthalpy by substituent, calculated (gas phase, 298.15 K, machine-learned potential, ±1.9 kJ/mol)

| substituent | molecule | product | bond dissociation enthalpy (kJ/mol) |
| --- | --- | --- | --- |
| phenyl | CCC(C)Cc1ccccc1 | C[CH]CC + [CH2]c1ccccc1 | 317 |
| formyl | CCC(C)CC=O | C[CH]CC + [CH2]C=O | 338 |
| acetyl | CCC(C)CC(C)=O | C[CH]CC + [CH2]C(C)=O | 344 |
| cyano | CCC(C)CC#N | C[CH]CC + [CH2]C#N | 345 |
| hydroxy | CCC(C)CO | C[CH]CC + [CH2]O | 354 |
| methoxy | CCC(C)COC | C[CH]CC + [CH2]OC | 355 |
| methyl | CCC(C)CC | [CH2]C + C[CH]CC | 361 |
| aminomethyl | CCC(C)CCN | C[CH]CC + [CH2]CN | 363 |
| bromo | CCC(C)CBr | C[CH]CC + [CH2]Br | 371 |
| nitro | CCC(C)C[N+](=O)[O-] | C[CH]CC + [CH2][N+](=O)[O-] | 374 |
| fluoro | CCC(C)CF | C[CH]CC + [CH2]F | 378 |
| methylsulfonyl | CCC(C)CS(C)(=O)=O | C[CH]CC + [CH2]S(C)(=O)=O | 378 |

| substituent | molecule | product | bond dissociation enthalpy (kJ/mol) |
| --- | --- | --- | --- |
| trifluoromethyl | O=C(Cc1ccco1)CC(F)(F)F | O=C([CH]c1ccco1)CC(F)(F)F + [H] | 328 |
| phenoxy | O=C(COc1ccccc1)Cc1ccco1 | O=C([CH]c1ccco1)COc1ccccc1 + [H] | 328 |
| H | CC(=O)Cc1ccco1 (2-(2-oxopropyl)furan) | CC(=O)[CH]c1ccco1 + [H] | 330 |
| dimethylphosphino | CP(C)CC(=O)Cc1ccco1 | CP(C)CC(=O)[CH]c1ccco1 + [H] | 332 |
| hydroxy | O=C(CO)Cc1ccco1 | O=C([CH]c1ccco1)CO + [H] | 335 |
| methyl | CCC(=O)Cc1ccco1 | CCC(=O)[CH]c1ccco1 + [H] | 340 |

| substituent | molecule | product | bond dissociation enthalpy (kJ/mol) |
| --- | --- | --- | --- |
| dimethylamino | CN(C)c1cccc(S)c1 | CN(C)c1c[c]cc(S)c1 + [H] | 469 |
| cyclopropyl | Sc1cccc(C2CC2)c1 | Sc1c[c]cc(C2CC2)c1 + [H] | 470 |
| methyl | Cc1cccc(S)c1 | Cc1c[c]cc(S)c1 + [H] | 470 |
| methylthio | CSc1cccc(S)c1 | CSc1c[c]cc(S)c1 + [H] | 470 |
| benzyl | Sc1cccc(Cc2ccccc2)c1 | Sc1c[c]cc(Cc2ccccc2)c1 + [H] | 471 |
| vinyl | C=Cc1cccc(S)c1 | C=Cc1c[c]cc(S)c1 + [H] | 471 |
| phenyl | Sc1cccc(-c2ccccc2)c1 | Sc1c[c]cc(-c2ccccc2)c1 + [H] | 471 |
| H | Sc1ccccc1 (thiophenol) | Sc1c[c]ccc1 + [H] | 471 |
| hydroxy | Oc1cccc(S)c1 | Oc1c[c]cc(S)c1 + [H] | 471 |
| fluoro | Fc1cccc(S)c1 | Fc1c[c]cc(S)c1 + [H] | 472 |
| ethynyl | C#Cc1cccc(S)c1 | C#Cc1c[c]cc(S)c1 + [H] | 473 |
| carboxy | O=C(O)c1cccc(S)c1 | O=C(O)c1c[c]cc(S)c1 + [H] | 474 |